Bond lengths and angles, computed (isolated molecules, atoms numbered as in the SMILES, hydrogens last)

**C=CO[C@@H](/C=C\OC(F)(F)F)c1ccc(N)cc1**

{"bond": "C1=C2", "length_angstrom": 1.333}
{"bond": "C2-O3", "length_angstrom": 1.358}
{"bond": "O3-C4", "length_angstrom": 1.424}
{"bond": "C4-C5", "length_angstrom": 1.498}
{"bond": "C5=C6", "length_angstrom": 1.324}
{"bond": "C6-O7", "length_angstrom": 1.391}
{"bond": "O7-C8", "length_angstrom": 1.346}
{"bond": "C8-F9", "length_angstrom": 1.318}
{"bond": "C8-F10", "length_angstrom": 1.333}
{"bond": "C8-F11", "length_angstrom": 1.335}
{"bond": "C4-C12", "length_angstrom": 1.513}
{"bond": "C12:C13", "length_angstrom": 1.391}
{"bond": "C13:C14", "length_angstrom": 1.388}
{"bond": "C14:C15", "length_angstrom": 1.396}
{"bond": "C15-N16", "length_angstrom": 1.397}
{"bond": "C15:C17", "length_angstrom": 1.396}
{"bond": "C17:C18", "length_angstrom": 1.388}
{"bond": "C18:C12", "length_angstrom": 1.392}

{"angle": "C1-C2-O3", "value_degrees": 128.1}
{"angle": "C2-O3-C4", "value_degrees": 116.6}
{"angle": "O3-C4-C5", "value_degrees": 105.4}
{"angle": "O3-C4-C12", "value_degrees": 112.5}
{"angle": "C5-C4-C12", "value_degrees": 110.8}
{"angle": "C4-C5-C6", "value_degrees": 124.5}
{"angle": "C5-C6-O7", "value_degrees": 119.8}
{"angle": "C6-O7-C8", "value_degrees": 115.6}
{"angle": "O7-C8-F9", "value_degrees": 108.0}
{"angle": "O7-C8-F10", "value_degrees": 112.3}
{"angle": "O7-C8-F11", "value_degrees": 112.2}
{"angle": "F9-C8-F10", "value_degrees": 108.8}
{"angle": "F9-C8-F11", "value_degrees": 108.6}
{"angle": "F10-C8-F11", "value_degrees": 106.9}

**FC(F)(F)Oc1ccc(S)cc1/C=C/c1ccc(Cl)cc1**

{"bond": "F1-C2", "length_angstrom": 1.320}
{"bond": "C2-F3", "length_angstrom": 1.332}
{"bond": "C2-F4", "length_angstrom": 1.334}
{"bond": "C2-O5", "length_angstrom": 1.348}
{"bond": "O5-C6", "length_angstrom": 1.402}
{"bond": "C6:C7", "length_angstrom": 1.385}
{"bond": "C7:C8", "length_angstrom": 1.386}
{"bond": "C8:C9", "length_angstrom": 1.396}
{"bond": "C9-S10", "length_angstrom": 1.763}
{"bond": "C9:C11", "length_angstrom": 1.390}
{"bond": "C11:C12", "length_angstrom": 1.399}
{"bond": "C12-C13", "length_angstrom": 1.463}
{"bond": "C13=C14", "length_angstrom": 1.342}
{"bond": "C14-C15", "length_angstrom": 1.463}
{"bond": "C15:C16", "length_angstrom": 1.401}
{"bond": "C16:C17", "length_angstrom": 1.385}
{"bond": "C17:C18", "length_angstrom": 1.391}
{"bond": "C18-Cl19", "length_angstrom": 1.730}
{"bond": "C18:C20", "length_angstrom": 1.386}
{"bond": "C20:C21", "length_angstrom": 1.389}
{"bond": "C12:C6", "length_angstrom": 1.396}
{"bond": "C21:C15", "length_angstrom": 1.398}

{"angle": "F1-C2-F3", "value_degrees": 108.6}
{"angle": "F1-C2-F4", "value_degrees": 108.4}
{"angle": "F1-C2-O5", "value_degrees": 107.6}
{"angle": "F3-C2-F4", "value_degrees": 107.0}
{"angle": "F3-C2-O5", "value_degrees": 112.5}
{"angle": "F4-C2-O5", "value_degrees": 112.6}
{"angle": "C2-O5-C6", "value_degrees": 116.2}
{"angle": "O5-C6-C7", "value_degrees": 118.7}
{"angle": "O5-C6-C12", "value_degrees": 118.9}
{"angle": "C7-C6-C12", "value_degrees": 122.3}
{"angle": "C6-C7-C8", "value_degrees": 119.7}
{"angle": "C7-C8-C9", "value_degrees": 119.6}
{"angle": "C8-C9-S10", "value_degrees": 122.6}
{"angle": "C8-C9-C11", "value_degrees": 119.9}

**CC(=O)OC1=C[C@@H](Cl)C1**

{"bond": "C1-C2", "length_angstrom": 1.496}
{"bond": "C2=O3", "length_angstrom": 1.196}
{"bond": "C2-O4", "length_angstrom": 1.372}
{"bond": "O4-C5", "length_angstrom": 1.360}
{"bond": "C5=C6", "length_angstrom": 1.341}
{"bond": "C6-C7", "length_angstrom": 1.504}
{"bond": "C7-Cl8", "length_angstrom": 1.788}
{"bond": "C7-C9", "length_angstrom": 1.558}
{"bond": "C9-C5", "length_angstrom": 1.499}

{"angle": "C1-C2-O3", "value_degrees": 126.9}
{"angle": "C1-C2-O4", "value_degrees": 109.9}
{"angle": "O3-C2-O4", "value_degrees": 123.2}
{"angle": "C2-O4-C5", "value_degrees": 118.3}
{"angle": "O4-C5-C6", "value_degrees": 138.1}
{"angle": "O4-C5-C9", "value_degrees": 124.8}
{"angle": "C6-C5-C9", "value_degrees": 97.1}
{"angle": "C5-C6-C7", "value_degrees": 91.2}
{"angle": "C6-C7-Cl8", "value_degrees": 115.7}
{"angle": "C6-C7-C9", "value_degrees": 88.2}
{"angle": "Cl8-C7-C9", "value_degrees": 114.6}
{"angle": "C7-C9-C5", "value_degrees": 83.5}

**CO[C@@H]1N[C@@H]1C(C)(C)C**

{"bond": "C1-O2", "length_angstrom": 1.418}
{"bond": "O2-C3", "length_angstrom": 1.384}
{"bond": "C3-N4", "length_angstrom": 1.469}
{"bond": "N4-C5", "length_angstrom": 1.487}
{"bond": "C5-C6", "length_angstrom": 1.524}
{"bond": "C6-C7", "length_angstrom": 1.527}
{"bond": "C6-C8", "length_angstrom": 1.530}
{"bond": "C6-C9", "length_angstrom": 1.529}
{"bond": "C5-C3", "length_angstrom": 1.467}

{"angle": "C1-O2-C3", "value_degrees": 111.2}
{"angle": "O2-C3-N4", "value_degrees": 119.7}
{"angle": "O2-C3-C5", "value_degrees": 119.0}
{"angle": "N4-C3-C5", "value_degrees": 60.8}
{"angle": "C3-N4-C5", "value_degrees": 59.5}
{"angle": "N4-C5-C6", "value_degrees": 123.8}
{"angle": "N4-C5-C3", "value_degrees": 59.6}
{"angle": "C6-C5-C3", "value_degrees": 125.2}
{"angle": "C5-C6-C7", "value_degrees": 114.0}
{"angle": "C5-C6-C8", "value_degrees": 107.3}
{"angle": "C5-C6-C9", "value_degrees": 107.8}
{"angle": "C7-C6-C8", "value_degrees": 108.4}
{"angle": "C7-C6-C9", "value_degrees": 109.8}
{"angle": "C8-C6-C9", "value_degrees": 109.5}

**CO[C@@H]1N[C@H]1C(C)(C)C**

{"bond": "C1-O2", "length_angstrom": 1.415}
{"bond": "O2-C3", "length_angstrom": 1.389}
{"bond": "C3-N4", "length_angstrom": 1.443}
{"bond": "N4-C5", "length_angstrom": 1.483}
{"bond": "C5-C6", "length_angstrom": 1.515}
{"bond": "C6-C7", "length_angstrom": 1.528}
{"bond": "C6-C8", "length_angstrom": 1.526}
{"bond": "C6-C9", "length_angstrom": 1.527}
{"bond": "C5-C3", "length_angstrom": 1.477}

{"angle": "C1-O2-C3", "value_degrees": 111.3}
{"angle": "O2-C3-N4", "value_degrees": 115.8}
{"angle": "O2-C3-C5", "value_degrees": 118.2}
{"angle": "N4-C3-C5", "value_degrees": 61.0}
{"angle": "C3-N4-C5", "value_degrees": 60.6}
{"angle": "N4-C5-C6", "value_degrees": 117.9}
{"angle": "N4-C5-C3", "value_degrees": 58.3}
{"angle": "C6-C5-C3", "value_degrees": 125.9}
{"angle": "C5-C6-C7", "value_degrees": 107.8}
{"angle": "C5-C6-C8", "value_degrees": 111.7}
{"angle": "C5-C6-C9", "value_degrees": 108.1}
{"angle": "C7-C6-C8", "value_degrees": 109.4}
{"angle": "C7-C6-C9", "value_degrees": 110.0}
{"angle": "C8-C6-C9", "value_degrees": 109.8}

**Cc1ccc([C@@H]2CC[C@@H]2c2cccs2)cc1**

{"bond": "C1-C2", "length_angstrom": 1.503}
{"bond": "C2:C3", "length_angstrom": 1.390}
{"bond": "C3:C4", "length_angstrom": 1.394}
{"bond": "C4:C5", "length_angstrom": 1.391}
{"bond": "C5-C6", "length_angstrom": 1.501}
{"bond": "C6-C7", "length_angstrom": 1.545}
{"bond": "C7-C8", "length_angstrom": 1.542}
{"bond": "C8-C9", "length_angstrom": 1.542}
{"bond": "C9-C10", "length_angstrom": 1.485}
{"bond": "C10:C11", "length_angstrom": 1.369}
{"bond": "C11:C12", "length_angstrom": 1.422}
{"bond": "C12:C13", "length_angstrom": 1.365}
{"bond": "C13:S14", "length_angstrom": 1.712}
{"bond": "C5:C15", "length_angstrom": 1.399}
{"bond": "C15:C16", "length_angstrom": 1.386}
{"bond": "C16:C2", "length_angstrom": 1.397}
{"bond": "C9-C6", "length_angstrom": 1.582}
{"bond": "S14:C10", "length_angstrom": 1.723}

{"angle": "C1-C2-C3", "value_degrees": 121.4}
{"angle": "C1-C2-C16", "value_degrees": 120.7}
{"angle": "C3-C2-C16", "value_degrees": 117.8}
{"angle": "C2-C3-C4", "value_degrees": 121.2}
{"angle": "C3-C4-C5", "value_degrees": 121.0}
{"angle": "C4-C5-C6", "value_degrees": 123.6}
{"angle": "C4-C5-C15", "value_degrees": 117.7}
{"angle": "C6-C5-C15", "value_degrees": 118.6}
{"angle": "C5-C6-C7", "value_degrees": 116.8}
{"angle": "C5-C6-C9", "value_degrees": 112.9}
{"angle": "C7-C6-C9", "value_degrees": 86.9}
{"angle": "C6-C7-C8", "value_degrees": 89.3}
{"angle": "C7-C8-C9", "value_degrees": 88.4}
{"angle": "C8-C9-C10", "value_degrees": 120.0}